Reaction enthalpies from bond strengths, computed (isolated molecules, 298.15 K, bond dissociation enthalpies in kJ/mol, ±2 kJ/mol)

C1CC1C1CCN(C2CC2)CC1 + [H][H] (hydrogen) → C1CCN(C2CC2)CC1 + C1CC1 (cyclopropane); broken C-C in C1CC1C1CCN(C2CC2)CC1 413, H-H in [H][H] (hydrogen) 435; formed C-H in C1CCN(C2CC2)CC1 415, C-H in C1CC1 (cyclopropane) 455; ΔH 848 - 870 = -22 kJ/mol